## Effects of one substituent, computed (isolated molecules, 298.15 K, ±1.9 kJ/mol)

### Bond dissociation enthalpy

substituent: molecule; product; bond dissociation enthalpy (kJ/mol)
formyl: CN1CCC(C=O)CC1; CN1[CH]CC(C=O)CC1 + [H]; 384
dimethylamino: CN1CCC(N(C)C)CC1; CN1[CH]CC(N(C)C)CC1 + [H]; 385
ethynyl: C#CC1CCN(C)CC1; C#CC1C[CH]N(C)CC1 + [H]; 385
methylthio: CSC1CCN(C)CC1; CSC1C[CH]N(C)CC1 + [H]; 385
chloro: CN1CCC(Cl)CC1; CN1[CH]CC(Cl)CC1 + [H]; 385
bromo: CN1CCC(Br)CC1; CN1[CH]CC(Br)CC1 + [H]; 385
tert-butyl: CN1CCC(C(C)(C)C)CC1; CN1[CH]CC(C(C)(C)C)CC1 + [H]; 385
H: CN1CCCCC1; CN1[CH]CCCC1 + [H]; 385
aminomethyl: CN1CCC(CN)CC1; CN1[CH]CC(CN)CC1 + [H]; 385
methoxy: COC1CCN(C)CC1; COC1C[CH]N(C)CC1 + [H]; 385
mercapto: CN1CCC(S)CC1; CN1[CH]CC(S)CC1 + [H]; 386
benzyl: CN1CCC(Cc2ccccc2)CC1; CN1[CH]CC(Cc2ccccc2)CC1 + [H]; 386

silyl: CN(C=O)C[SiH3]; C[N]C[SiH3] + [CH]=O; 379
dimethylphosphino: CN(C=O)CP(C)C; C[N]CP(C)C + [CH]=O; 388
carbamoyl: CN(C=O)CC(N)=O; C[N]CC(N)=O + [CH]=O; 389
cyano: CN(C=O)CC#N; C[N]CC#N + [CH]=O; 392
allyl: C=CCCN(C)C=O; C=CCC[N]C + [CH]=O; 393
4-nitrophenyl: CN(C=O)Cc1ccc([N+](=O)[O-])cc1; C[N]Cc1ccc([N+](=O)[O-])cc1 + [CH]=O; 393
cyanomethyl: CN(C=O)CCC#N; C[N]CCC#N + [CH]=O; 393
4-pyridyl: CN(C=O)Cc1ccncc1; C[N]Cc1ccncc1 + [CH]=O; 394
4-(trifluoromethyl)phenyl: CN(C=O)Cc1ccc(C(F)(F)F)cc1; C[N]Cc1ccc(C(F)(F)F)cc1 + [CH]=O; 394
methylthio: CSCN(C)C=O; C[N]CSC + [CH]=O; 396
isopropenyl: C=C(C)CN(C)C=O; C=C(C)C[N]C + [CH]=O; 397
methoxycarbonyl: COC(=O)CN(C)C=O; C[N]CC(=O)OC + [CH]=O; 402

### Deprotonation enthalpy

substituent: molecule; product; deprotonation enthalpy (kJ/mol)
nitro: O=[N+]([O-])c1ccc[nH]1; O=[N+]([O-])c1ccc[n-]1; 1408
carboxy: O=C(O)c1ccc[nH]1; O=C(O)c1ccc[n-]1; 1414
cyano: N#Cc1ccc[nH]1; N#Cc1ccc[n-]1; 1417
bromo: Brc1ccc[nH]1; Brc1ccc[n-]1; 1449
acetamido: CC(=O)Nc1ccc[nH]1; CC(=O)Nc1ccc[n-]1; 1461
methoxycarbonyl: COC(=O)c1ccc[nH]1; COC(=O)c1ccc[n-]1; 1462
ethynyl: C#Cc1ccc[nH]1; C#Cc1ccc[n-]1; 1466
mercapto: Sc1ccc[nH]1; Sc1ccc[n-]1; 1469
methylthio: CSc1ccc[nH]1; CSc1ccc[n-]1; 1474
vinyl: C=Cc1ccc[nH]1; C=Cc1ccc[n-]1; 1479
aminomethyl: NCc1ccc[nH]1; NCc1ccc[n-]1; 1488
H: c1cc[nH]c1; c1cc[n-]c1; 1503